Electron affinities of radicals (calculated, isolated molecules, 298.15 K, ±3 kJ/mol):

| radical | anion | electron affinity (kJ/mol) |
| --- | --- | --- |
| [CH2]C(=O)c1cc(C(=O)O)cc(C2CC2)c1 | [CH2-]C(=O)c1cc(C(=O)O)cc(C2CC2)c1 | 218 |
| [CH2]C(=O)c1cc(C#N)cc(C2CC2)c1 | [CH2-]C(=O)c1cc(C#N)cc(C2CC2)c1 | 237 |
| [CH2]C(=O)Oc1cc([N+](=O)[O-])cc(C(F)(F)F)c1 | [CH2-]C(=O)Oc1cc([N+](=O)[O-])cc(C(F)(F)F)c1 | 274 |
| [CH2]C(=O)c1cc(C#N)cc([N+](=O)[O-])c1 | [CH2-]C(=O)c1cc(C#N)cc([N+](=O)[O-])c1 | 283 |
| CC(=O)c1cc(C([O])=O)cc(C2CC2)c1 | CC(=O)c1cc(C(=O)[O-])cc(C2CC2)c1 | 372 |